**Effects of one substituent (computed, gas phase, 298.15 K, ±0.5 kcal/mol)**

Bond dissociation enthalpy

substituent,molecule,product,bond dissociation enthalpy (kcal/mol)
trimethylsilyl,C[Si](C)(C)C(CO)CCc1ccccc1,C[Si](C)(C)C([CH]O)CCc1ccccc1 + [H],93.4
methyl,CC(CO)CCc1ccccc1,CC([CH]O)CCc1ccccc1 + [H],95.0
trifluoromethyl,OCC(CCc1ccccc1)C(F)(F)F,O[CH]C(CCc1ccccc1)C(F)(F)F + [H],94.7
hydroxymethyl,OCC(CO)CCc1ccccc1,O[CH]C(CO)CCc1ccccc1 + [H],94.5
cyanomethyl,N#CCC(CO)CCc1ccccc1,N#CCC([CH]O)CCc1ccccc1 + [H],95.6
H,OCCCCc1ccccc1,O[CH]CCCc1ccccc1 + [H],95.0
hydroxy,OCC(O)CCc1ccccc1,O[CH]C(O)CCc1ccccc1 + [H],95.0
chloro,OCC(Cl)CCc1ccccc1,O[CH]C(Cl)CCc1ccccc1 + [H],94.5

substituent,molecule,product,bond dissociation enthalpy (kcal/mol)
hydroxy,C=C(C)C(O)C(=O)CO,C=C(C)[CH]O + O=[C]CO,70.2
cyclopropyl,C=C(C)C(O)C(=O)CC1CC1,C=C(C)[CH]O + O=[C]CC1CC1,68.8
4-(trifluoromethyl)phenyl,C=C(C)C(O)C(=O)Cc1ccc(C(F)(F)F)cc1,C=C(C)[CH]O + O=[C]Cc1ccc(C(F)(F)F)cc1,69.3
ethyl,C=C(C)C(O)C(=O)CCC,C=C(C)[CH]O + CCC[C]=O,68.7
fluoromethyl,C=C(C)C(O)C(=O)CCF,C=C(C)[CH]O + O=[C]CCF,69.3
nitro,C=C(C)C(O)C(=O)C[N+](=O)[O-],C=C(C)[CH]O + O=[C]C[N+](=O)[O-],69.0
carboxymethyl,C=C(C)C(O)C(=O)CCC(=O)O,C=C(C)[CH]O + O=[C]CCC(=O)O,70.2
methyl,C=C(C)C(O)C(=O)CC,C=C(C)[CH]O + CC[C]=O,68.7
dihydroxyboryl,C=C(C)C(O)C(=O)CB(O)O,C=C(C)[CH]O + O=[C]CB(O)O,66.9
4-chlorophenyl,C=C(C)C(O)C(=O)Cc1ccc(Cl)cc1,C=C(C)[CH]O + O=[C]Cc1ccc(Cl)cc1,70.0
H,C=C(C)C(O)C(C)=O,C=C(C)[CH]O + C[C]=O,68.5

Deprotonation enthalpy

substituent,molecule,product,deprotonation enthalpy (kcal/mol)
carbamoyl,CC(C)CC(=O)OCC(N)=O,CC(C)[CH-]C(=O)OCC(N)=O,357.5
methylthio,CSCOC(=O)CC(C)C,CSCOC(=O)[CH-]C(C)C,365.8
dimethylamino,CC(C)CC(=O)OCN(C)C,CC(C)[CH-]C(=O)OCN(C)C,370.2
bromo,CC(C)CC(=O)OCBr,CC(C)[CH-]C(=O)OCBr,356.9
trifluoromethyl,CC(C)CC(=O)OCC(F)(F)F,CC(C)[CH-]C(=O)OCC(F)(F)F,360.6
methyl,CCOC(=O)CC(C)C,CCOC(=O)[CH-]C(C)C,371.5
methoxy,COCOC(=O)CC(C)C,COCOC(=O)[CH-]C(C)C,364.1
nitro,CC(C)CC(=O)OC[N+](=O)[O-],CC(C)[CH-]C(=O)OC[N+](=O)[O-],355.2
phenoxy,CC(C)CC(=O)OCOc1ccccc1,CC(C)[CH-]C(=O)OCOc1ccccc1,360.9
mercapto,CC(C)CC(=O)OCS,CC(C)[CH-]C(=O)OCS,363.0
hydroxy,CC(C)CC(=O)OCO,CC(C)[CH-]C(=O)OCO,361.9
chloro,CC(C)CC(=O)OCCl,CC(C)[CH-]C(=O)OCCl,359.0
cyclopropyl,CC(C)CC(=O)OCC1CC1,CC(C)[CH-]C(=O)OCC1CC1,369.5
acetoxy,CC(=O)OCOC(=O)CC(C)C,CC(=O)OCOC(=O)[CH-]C(C)C,361.0
carboxy,CC(C)CC(=O)OCC(=O)O,CC(C)[CH-]C(=O)OCC(=O)O,349.1
hydroxymethyl,CC(C)CC(=O)OCCO,CC(C)[CH-]C(=O)OCCO,359.8
vinyl,C=CCOC(=O)CC(C)C,C=CCOC(=O)[CH-]C(C)C,368.7
acetyl,CC(=O)COC(=O)CC(C)C,CC(=O)COC(=O)[CH-]C(C)C,361.8
acetamido,CC(=O)NCOC(=O)CC(C)C,CC(=O)NCOC(=O)[CH-]C(C)C,360.4
ethyl,CCCOC(=O)CC(C)C,CCCOC(=O)[CH-]C(C)C,370.0